Enthalpies of isomers (computed, isolated molecules, 298.15 K)

C9H6N6O2S (±0.8 kcal/mol)

{"isomer": "O=C(Nc1ccc2ncsc2c1)Nc1nnno1", "relative_enthalpy_kcal_per_mol": 0.0}
{"isomer": "O=C(Nc1ccc2[nH]ncc2c1)Oc1nnns1", "relative_enthalpy_kcal_per_mol": 9.4}
{"isomer": "O=S(=O)(c1c[nH]nn1)c1ccnc2cncnc12", "relative_enthalpy_kcal_per_mol": 25.0}

C3H6BFO2 (±0.17 kcal/mol)

{"isomer": "OB(O)/C=C/CF", "relative_enthalpy_kcal_per_mol": 0.0}
{"isomer": "OB(O)/C=C\\CF", "relative_enthalpy_kcal_per_mol": 0.6}

C3H7B2NO5 (±0.5 kcal/mol)

{"isomer": "O=C(CB(O)O)/N=C/B(O)O", "relative_enthalpy_kcal_per_mol": 0.0}
{"isomer": "N#C[C@](O)(CB(O)O)B(O)O", "relative_enthalpy_kcal_per_mol": 1.7}

C9H8N2O2 (±0.2 kcal/mol)

{"isomer": "C=C(/C=C/[N+](=O)[O-])c1ccncc1", "relative_enthalpy_kcal_per_mol": 0.0}
{"isomer": "C=C(/C=C\\[N+](=O)[O-])c1ccncc1", "relative_enthalpy_kcal_per_mol": 4.6}